Conformers of COC(=O)[C@H]1N[C@H]1OC, calculated (gas phase, atoms numbered as in the SMILES, hydrogens last, ±0.1 kcal/mol):

conformer: shape | ΔE (kcal/mol)
- 1: C1-O2-C3-O4 -1°; O2-C3-C5-N6 177°; N6-C7-O8-C9 -81° | 0.00
- 2: C1-O2-C3-O4 1°; O2-C3-C5-N6 173°; N6-C7-O8-C9 157° | 0.11
- 3: C1-O2-C3-O4 3°; O2-C3-C5-N6 1°; N6-C7-O8-C9 162° | 1.15
- 4: C1-O2-C3-O4 4°; O2-C3-C5-N6 -1°; N6-C7-O8-C9 -83° | 1.44
- 5: C1-O2-C3-O4 3°; O2-C3-C5-N6 -3°; N6-C7-O8-C9 -72° | 2.43